**Calculated bonds broken and formed (isolated molecules, 298.15 K, bond dissociation enthalpies in kJ/mol, from a machine-learned potential, ±1.9 kJ/mol)**

OC1CSCS1 + hydrogen chloride (Cl) -> OC1CSC(Cl)S1 + hydrogen ([H][H])
Broken: C-H in OC1CSCS1 367.3, Cl-H in hydrogen chloride (Cl) 431.1
Formed: C-Cl in OC1CSC(Cl)S1 293.3, H-H in hydrogen ([H][H]) 435.4
ΔH = 798.4 - 728.7 = 69.7 kJ/mol

chlorooxirane (ClC1CO1) + hydrogen ([H][H]) -> ethylene oxide (C1CO1) + hydrogen chloride (Cl)
Broken: C-Cl in chlorooxirane (ClC1CO1) 373.3, H-H in hydrogen ([H][H]) 435.4
Formed: C-H in ethylene oxide (C1CO1) 434.8, Cl-H in hydrogen chloride (Cl) 431.1
ΔH = 808.7 - 865.9 = -57.2 kJ/mol

CSC1CC=CCC1 + chlorine (ClCl) -> hydrogen chloride (Cl) + CSC1CCC=CC1Cl
Broken: H-C in CSC1CC=CCC1 350.7, Cl-Cl in chlorine (ClCl) 242.0
Formed: H-Cl in hydrogen chloride (Cl) 431.1, C-Cl in CSC1CCC=CC1Cl 284.3
ΔH = 592.7 - 715.4 = -122.7 kJ/mol

NC(N)C(=O)OCO + methane (C) -> methanol (CO) + COC(=O)C(N)N
Broken: O-C in NC(N)C(=O)OCO 422.3, C-H in methane (C) 438.0
Formed: O-C in methanol (CO) 384.1, C-H in COC(=O)C(N)N 417.0
ΔH = 860.3 - 801.1 = 59.2 kJ/mol

CC(=O)C(Cl)CO + hydrogen bromide (Br) -> bromomethane (CBr) + O=CC(Cl)CO
Broken: C-C in CC(=O)C(Cl)CO 363.5, Br-H in hydrogen bromide (Br) 364.7
Formed: C-Br in bromomethane (CBr) 293.5, C-H in O=CC(Cl)CO 381.1
ΔH = 728.2 - 674.6 = 53.6 kJ/mol

COCCC(C)N=O + hydrogen ([H][H]) -> CCC(C)N=O + methanol (CO)
Broken: C-O in COCCC(C)N=O 361.0, H-H in hydrogen ([H][H]) 435.4
Formed: C-H in CCC(C)N=O 425.7, O-H in methanol (CO) 438.1
ΔH = 796.4 - 863.8 = -67.4 kJ/mol

NCc1cc(S)[nH]n1 + hydrogen fluoride (F) -> Fc1cc(S)[nH]n1 + methylamine (CN)
Broken: C-C in NCc1cc(S)[nH]n1 422.6, F-H in hydrogen fluoride (F) 570.3
Formed: C-F in Fc1cc(S)[nH]n1 540.0, C-H in methylamine (CN) 387.8
ΔH = 992.9 - 927.8 = 65.1 kJ/mol